Computed tautomeric equilibria (gas phase, 298.15 K, ±0.02 eV)

tautomer A             tautomer B             ΔH (A to B) (eV)  ΔG (A to B) (eV)
C=CN1CCC(C(N)=O)CC1=O  C=CN1CCC(C(N)=O)C=C1O  0.930             0.907
C=CN1CCC(C(N)=O)CC1=O  C=CN1CCC(=C(N)O)CC1=O  0.991             0.984
C=CN1CCC(C(N)=O)CC1=O  C=CN1CCC(=C(N)O)C=C1O  1.758             1.745
C=CN1CCC(C(N)=O)CC1=O  C=CN1CCC(C(=N)O)CC1=O  0.518             0.518
C=CN1CCC(C)CC1=O       C=CN1CCC(C)C=C1O       0.981             0.971
C=CN1CCC(CC)CC1=O      C=CN1CCC(CC)C=C1O      0.975             0.969
C=CN1CCC(CN)CC1=O      C=CN1CCC(CN)C=C1O      0.974             0.969